Geometry, calculated (gas phase, Å, at the energy minimum)

25
C11H11NOS
H -0.319 0.996 -2.714
H 1.262 1.108 -1.947
C 0.236 0.768 -1.804
H 1.134 2.391 3.276
C 0.167 2.103 3.682
H -1.912 -0.834 -1.446
C 1.415 -1.435 -1.426
N -1.455 2.259 -0.904
H -1.954 -3.261 -0.991
H 0.020 1.030 3.591
C -0.985 -1.389 -1.372
H 2.325 -3.349 -1.085
C 0.185 -3.464 -1.007
H 2.361 -0.924 -1.551
H 0.168 -4.525 -0.804
C -1.008 -2.753 -1.112
C 0.018 1.581 0.679
C -0.903 2.402 1.251
S -1.160 2.996 2.860
H 0.117 2.388 4.729
O -1.792 2.823 0.338
C 0.228 -0.718 -1.534
C -0.388 1.536 -0.684
C 1.396 -2.803 -1.164
H 0.845 1.074 1.139
SMILES: CSc1cc(Cc2ccccc2)no1

29
C9H17NO2
O -0.197 -1.690 2.023
H -2.018 -2.447 1.642
C -1.981 -0.426 0.900
H 1.493 1.097 -2.814
C -1.420 0.948 1.304
H -0.813 -1.661 -0.433
H 0.214 -0.911 2.412
H -3.071 -0.359 0.909
C -0.720 0.336 -1.166
H 2.324 1.049 0.131
H -1.390 1.167 -1.401
H -1.928 1.732 0.739
H 1.902 -1.382 0.031
N 0.357 0.793 -0.293
C 0.061 1.010 1.012
C -1.488 -0.808 -0.510
H 3.107 1.404 -2.190
H 1.561 -1.274 -1.702
H 3.179 -0.919 -1.107
C 2.046 1.465 -1.950
H -0.280 0.010 -2.104
H -2.323 -1.099 -1.148
O 0.901 1.188 1.890
C 1.754 0.646 -0.703
C 2.118 -0.823 -0.878
H -2.013 -1.215 2.906
C -1.595 -1.485 1.931
H 1.788 2.511 -1.795
H -1.566 1.145 2.364
SMILES: CC(C)N1CC[C@@H](CO)CC1=O

33
C10H21NO
H -0.489 1.750 2.136
H 0.629 -3.555 -0.831
H -0.796 -0.229 -1.909
C 0.256 -0.195 -1.613
H 1.179 2.127 1.694
H -0.089 3.340 1.502
H -0.045 -3.884 1.392
H -1.841 1.670 -1.354
O -0.048 -2.666 2.898
H -1.386 -0.722 0.522
H -0.882 -2.669 -1.014
H 0.449 2.526 -2.002
H 1.917 -1.556 -1.516
H 0.418 3.763 -0.754
H 1.433 0.353 0.076
H -0.245 -0.310 1.801
C -0.323 -0.643 0.767
H 1.744 2.600 -0.802
H -0.890 -2.506 3.327
C 0.845 -1.598 -1.729
C 0.670 2.721 -0.954
C -0.122 1.804 -0.018
H -1.911 2.997 -0.200
H 1.337 -1.987 0.954
C 0.176 -2.562 -0.759
C 0.279 -2.036 0.663
N -0.436 -2.959 1.542
C 0.365 0.342 -0.183
H 0.766 0.466 -2.313
C -1.611 1.955 -0.327
C 0.134 2.276 1.415
H 0.741 -1.964 -2.751
H -2.224 1.351 0.341
SMILES: CC(C)(C)[C@@H]1CCC[C@H](NO)C1

54
C15H32N3OPSSi
N -2.709 -1.288 0.454
H -2.542 0.450 -0.685
C 0.274 1.384 0.600
H 0.560 -3.788 1.832
H -3.944 -0.088 -4.254
C 0.637 2.678 -0.151
C 3.472 -2.330 -0.466
P -3.704 -1.156 -2.095
C 1.820 3.448 0.439
N -1.454 -1.358 1.137
H 2.983 -2.586 -1.408
H 1.698 1.755 -1.797
H 0.727 4.478 1.999
H 2.217 -1.643 3.306
C -0.415 -1.538 0.101
H -2.989 -2.250 0.288
H 2.727 2.855 0.346
H -4.934 0.833 -1.345
H 2.148 -4.517 1.606
C 1.414 -3.846 1.155
H -3.097 0.992 -3.131
C 2.979 -1.667 2.524
H -5.985 -0.334 -2.173
H -0.194 0.740 2.641
H 1.948 4.362 -0.149
H -0.845 2.316 2.185
H -0.307 -2.613 -0.016
H -0.456 -0.151 -1.619
C -2.455 -0.631 -0.844
Si 2.224 -2.181 0.905
C 0.024 1.660 2.096
H -1.329 -0.463 1.590
C 0.848 2.418 -1.637
H 3.734 -2.397 2.824
H -0.036 1.966 -2.091
S 1.412 2.403 2.970
H 4.185 -3.125 -0.238
H 3.446 -0.687 2.468
C -3.194 -0.043 -3.464
C -1.014 -0.997 -1.225
O 2.495 0.518 0.442
H 1.085 -4.310 0.224
H 4.018 -1.399 -0.603
H 2.465 4.385 2.282
C 1.607 3.839 1.893
H -2.246 -0.375 -3.883
H -5.465 -0.641 -0.514
H -0.680 1.043 0.194
C -5.158 -0.227 -1.473
C 1.297 0.270 0.461
H -0.245 3.322 -0.044
H -0.994 -1.786 -1.979
H 1.047 3.352 -2.164
N 0.899 -1.052 0.484
SMILES: C[C@@H]1CCSC[C@@H]1C(=O)N([C@@H]1C[C@@H](P(C)C)NN1)[Si](C)(C)C

54
C15H32N3OPSSi
H 5.336 -2.267 -1.296
H 0.260 -1.109 2.271
C -1.686 0.090 -2.180
H 2.539 -0.667 3.326
C -0.251 0.903 -0.299
H 3.132 -2.211 1.871
C 1.565 -1.336 0.609
H -3.758 -0.215 -0.004
H 1.775 1.196 1.428
H -3.779 1.815 -4.388
C -1.432 1.248 -1.186
C 2.893 -1.259 1.386
C -1.739 -0.477 3.429
H -3.808 0.445 -2.352
H -1.604 2.574 2.500
S -2.659 3.123 -2.794
N -0.515 0.132 0.819
C 5.672 -1.093 1.496
C -2.940 0.376 -3.012
O 0.878 1.244 -0.615
C -1.200 2.588 -1.874
H 3.580 -2.339 -1.395
C 0.642 -0.469 1.477
H -0.731 -1.049 -3.737
H 1.193 -2.356 0.526
H 5.621 -2.107 1.898
C -2.441 2.076 2.008
N 2.708 -0.214 2.437
H -3.139 -1.687 0.747
H -3.310 2.159 2.664
H 0.382 -0.520 -2.473
H 1.667 -0.910 -0.387
H -2.338 1.343 -0.586
H -2.040 1.614 -4.552
H -3.109 -0.467 -3.687
H -0.330 2.548 -2.525
H 4.427 -3.189 -0.085
H 5.603 -0.378 2.314
Si -2.028 0.276 1.751
P 4.311 -0.757 0.311
C -3.427 -0.651 0.937
H 6.633 -0.957 1.001
N 1.514 0.514 2.133
H -4.284 -0.665 1.613
H -0.183 0.623 -3.674
H -1.598 -1.557 3.397
H -2.669 2.621 1.093
C 4.421 -2.290 -0.704
C -2.857 1.657 -3.831
C -0.483 -0.228 -3.064
H -1.895 -0.798 -1.576
H -2.624 -0.282 4.039
H -1.013 3.365 -1.133
H -0.882 -0.025 3.929
SMILES: C[C@@H]1CCSC[C@@H]1C(=O)N([C@H]1C[C@@H](P(C)C)NN1)[Si](C)(C)C